# Computed electron affinities of radicals (isolated molecules, 298.15 K, ±0.5 kcal/mol)

| radical | anion | electron affinity (kcal/mol) |
| --- | --- | --- |
| [O]CC1CCCSCC1 | [O-]CC1CCCSCC1 | 47.9 |
| NC(=O)C([O])(O)CCO | NC(=O)C([O-])(O)CCO | 76.6 |
| [NH]C(=O)C(O)(O)CCO | [NH-]C(=O)C(O)(O)CCO | 90.8 |